## Calculated conformers (isolated molecules, atoms numbered as in the SMILES, hydrogens last, machine-learned potential, ±0.1 kcal/mol)

### NNc1nncn1COCCO

conformer	shape	energy above the lowest (kcal/mol)
1	H13-N1-N2-C3 27°; N1-N2-C3-N4 7°; C6-N7-C8-O9 -129°; N7-C8-O9-C10 63°; C8-O9-C10-C11 -159°; hydrogen bond N2-H···O12 2.29 Å	0.00
2	H13-N1-N2-C3 24°; N1-N2-C3-N4 9°; C6-N7-C8-O9 -111°; N7-C8-O9-C10 62°; C8-O9-C10-C11 76°	0.18
3	H13-N1-N2-C3 -154°; N1-N2-C3-N4 -119°; C6-N7-C8-O9 -67°; N7-C8-O9-C10 -63°; C8-O9-C10-C11 -76°	0.30
4	H13-N1-N2-C3 -158°; N1-N2-C3-N4 -121°; C6-N7-C8-O9 -105°; N7-C8-O9-C10 -156°; C8-O9-C10-C11 74°	1.05
5	H13-N1-N2-C3 25°; N1-N2-C3-N4 6°; C6-N7-C8-O9 -113°; N7-C8-O9-C10 -177°; C8-O9-C10-C11 -174°	1.27

### NNc1nnn(C=O)n1

conformer	shape	energy above the lowest (kcal/mol)
1	H10-N1-N2-C3 -82°; N1-N2-C3-N4 -165°; N5-N6-C7-O8 180°	0.00
2	H10-N1-N2-C3 35°; N1-N2-C3-N4 21°; N5-N6-C7-O8 -180°	1.15
3	H10-N1-N2-C3 82°; N1-N2-C3-N4 164°; N5-N6-C7-O8 0°	1.50
4	H10-N1-N2-C3 -34°; N1-N2-C3-N4 -23°; N5-N6-C7-O8 -1°	2.28

### NNc1nnoc1C(F)F

conformer	shape	energy above the lowest (kcal/mol)
1	H11-N1-N2-C3 -35°; N1-N2-C3-N4 158°; O6-C7-C8-F9 -113°	0.00
2	H11-N1-N2-C3 -149°; N1-N2-C3-N4 -158°; O6-C7-C8-F9 -55°	0.36
3	H11-N1-N2-C3 -34°; N1-N2-C3-N4 -32°; O6-C7-C8-F9 -170°	0.64
4	H11-N1-N2-C3 146°; N1-N2-C3-N4 160°; O6-C7-C8-F9 128°	1.78
5	H11-N1-N2-C3 -30°; N1-N2-C3-N4 150°; O6-C7-C8-F9 -95°	2.68

### NNc1nnsc1C(=O)Nc1ccccc1C(N)=O

conformer	shape	energy above the lowest (kcal/mol)
1	H20-N1-N2-C3 39°; N1-N2-C3-N4 19°; S6-C7-C8-O9 -177°; C7-C8-N10-C11 -179°; C8-N10-C11-C12 9°; hydrogen bond N2-H···O9 2.07 Å; hydrogen bond N10-H···O19 1.77 Å	0.00
2	H20-N1-N2-C3 -92°; N1-N2-C3-N4 124°; S6-C7-C8-O9 -13°; C7-C8-N10-C11 -178°; C8-N10-C11-C12 -11°; hydrogen bond N1-H···O19 2.17 Å; hydrogen bond N10-H···O19 1.96 Å	2.82
3	H20-N1-N2-C3 -88°; N1-N2-C3-N4 117°; S6-C7-C8-O9 -13°; C7-C8-N10-C11 -175°; C8-N10-C11-C12 21°; hydrogen bond N1-H···O19 2.10 Å; hydrogen bond N10-H···O19 1.98 Å	3.56

### NNc1noc(C(=O)OC2CCCCC2)c1/C=C/c1nnc[nH]1

conformer	shape	energy above the lowest (kcal/mol)
1	H24-N1-N2-C3 -29°; N1-N2-C3-N4 -13°; O5-C6-C7-O8 179°; C6-C7-O9-C10 179°; C7-O9-C10-C11 -83°; O9 on C10 equatorial	0.00
2	H24-N1-N2-C3 -86°; N1-N2-C3-N4 12°; O5-C6-C7-O8 -179°; C6-C7-O9-C10 179°; C7-O9-C10-C11 -81°; O9 on C10 equatorial	0.00
3	H24-N1-N2-C3 -80°; N1-N2-C3-N4 -111°; O5-C6-C7-O8 2°; C6-C7-O9-C10 179°; C7-O9-C10-C11 -81°; O9 on C10 equatorial	2.05
4	H24-N1-N2-C3 80°; N1-N2-C3-N4 110°; O5-C6-C7-O8 -3°; C6-C7-O9-C10 178°; C7-O9-C10-C11 -83°; O9 on C10 equatorial	2.08

### NNc1noc(C(=O)OC2CCCCC2)c1/C=C\c1nnc[nH]1

conformer	shape	energy above the lowest (kcal/mol)
1	H24-N1-N2-C3 35°; N1-N2-C3-N4 7°; O5-C6-C7-O8 175°; C6-C7-O9-C10 -180°; C7-O9-C10-C11 155°; O9 on C10 equatorial; hydrogen bond N2-H···N20 1.98 Å	0.00
2	H24-N1-N2-C3 -35°; N1-N2-C3-N4 -7°; O5-C6-C7-O8 -178°; C6-C7-O9-C10 -180°; C7-O9-C10-C11 156°; O9 on C10 equatorial; hydrogen bond N2-H···N20 1.96 Å	0.02
3	H24-N1-N2-C3 29°; N1-N2-C3-N4 18°; O5-C6-C7-O8 0°; C6-C7-O9-C10 180°; C7-O9-C10-C11 155°; O9 on C10 equatorial	0.75
4	H24-N1-N2-C3 -139°; N1-N2-C3-N4 -135°; O5-C6-C7-O8 -7°; C6-C7-O9-C10 179°; C7-O9-C10-C11 80°; O9 on C10 equatorial	2.89
5	H24-N1-N2-C3 -155°; N1-N2-C3-N4 -129°; O5-C6-C7-O8 -18°; C6-C7-O9-C10 179°; C7-O9-C10-C11 156°; O9 on C10 equatorial	4.69